Geometry (computed, isolated molecules, Å, at the energy minimum):

21
C9H8O4
C -1.276 0.223 -0.653
C -1.112 0.095 -2.025
H 2.764 -1.290 2.318
O 1.665 0.988 3.458
H 2.080 -1.074 -2.020
C -2.543 0.717 -0.057
H 0.997 -1.291 2.266
C 1.893 -0.797 1.888
O -3.472 1.033 -0.981
O 2.030 -0.929 0.489
H 0.249 -0.483 -3.583
H 2.203 1.379 1.549
C 0.956 -0.575 -0.274
C -0.248 -0.109 0.234
H -0.436 0.014 1.290
C 1.913 0.653 2.329
H -4.241 1.341 -0.486
O -2.741 0.834 1.125
C 0.104 -0.376 -2.518
C 1.132 -0.709 -1.654
H -1.917 0.357 -2.693
SMILES: O=CCOc1cccc(C(=O)O)c1